Heats of reaction, computed (gas phase, 298.15 K, machine-learned potential, ±3 kJ/mol):

| reaction | type | ΔH (kJ/mol) | ΔG (kJ/mol) | log10 K |
| --- | --- | --- | --- | --- |
| CC(CC(=O)O)C[N+](=O)[O-] + methane (C) = ethane (CC) + O=C(O)CCC[N+](=O)[O-] | exchange of groups with methane | 17 | 12 | -2.1 |
| CC(CC(=O)O)C[N+](=O)[O-] + chlorine (ClCl) = CC(CC(=O)O)C(Cl)[N+](=O)[O-] + hydrogen chloride (Cl) | chlorination of a saturated carbon | -104 | -101 | 17.6 |
| CC(CC(C)(C)C)CC(F)(F)F + chlorine (ClCl) = CC(C)(C)CC(C)(Cl)CC(F)(F)F + hydrogen chloride (Cl) | chlorination of a saturated carbon | -113 | -108 | 18.9 |
| CC(CC(C)(C)C)CC(F)(F)F + chlorine (ClCl) = CC(CC(F)(F)F)C(Cl)C(C)(C)C + hydrogen chloride (Cl) | chlorination of a saturated carbon | -127 | -123 | 21.6 |
| CC(CC(F)(F)F)CC(F)(F)F + methane (C) = CCC(F)(F)F + CCCC(F)(F)F | exchange of groups with methane | 2 | -12 | 2.0 |
| CC(CC(F)(F)F)CC(F)(F)F + chlorine (ClCl) = FC(F)(F)CC(CCl)CC(F)(F)F + hydrogen chloride (Cl) | chlorination of a saturated carbon | -117 | -114 | 19.9 |
| CC(CC(F)(F)F)CS(C)(=O)=O + chlorine (ClCl) = CC(CC(F)(F)F)C(Cl)S(C)(=O)=O + hydrogen chloride (Cl) | chlorination of a saturated carbon | -110 | -107 | 18.7 |
| CC(CC(F)(F)F)CS(C)(=O)=O + chlorine (ClCl) = CS(=O)(=O)CC(CCl)CC(F)(F)F + hydrogen chloride (Cl) | chlorination of a saturated carbon | -118 | -115 | 20.1 |
| CC(CC(N)=O)CC(N)=O + methane (C) = CCC(N)=O + CCCC(N)=O | exchange of groups with methane | 32 | 11 | -2.0 |
| CC(CC(N)=O)CC(N)=O + chlorine (ClCl) = CC(CC(N)=O)C(Cl)C(N)=O + hydrogen chloride (Cl) | chlorination of a saturated carbon | -111 | -108 | 19.0 |
| CC(CC(N)=O)CN(C)C + water (O) = CC(CC(=O)O)CN(C)C + ammonia (N) | hydrolysis of the C(=O)-N bond | 8 | 7 | -1.3 |
| CC(CC(N)=O)CN(C)C + methane (C) = CC(C)CN(C)C + acetamide (CC(N)=O) | exchange of groups with methane | 23 | 3 | -0.6 |